## Conformers, calculated (gas phase, atoms numbered as in the SMILES, hydrogens last, from a machine-learned potential, ±0.4 kJ/mol)

### OB(O)C1=C[C@H]2CC[C@@H]1C2

| conformer | shape | energy above the lowest (kJ/mol) |
| --- | --- | --- |
| 1 | H11-O1-B2-O3 -177°; O1-B2-O3-H12 0°; O1-B2-C4-C5 20° | 0.00 |
| 2 | H11-O1-B2-O3 0°; O1-B2-O3-H12 180°; O1-B2-C4-C5 9° | 1.54 |
| 3 | H11-O1-B2-O3 -177°; O1-B2-O3-H12 -180°; O1-B2-C4-C5 22° | 8.56 |

### CS[C@H]1CCc2ccccc2[C@H]1C(C)=O

| conformer | shape | energy above the lowest (kJ/mol) |
| --- | --- | --- |
| 1 | C1-S2-C3-C4 176°; C11-C12-C13-C14 63° | 0.00 |
| 2 | C1-S2-C3-C4 167°; C11-C12-C13-C14 -126° | 5.77 |
| 3 | C1-S2-C3-C4 -37°; C11-C12-C13-C14 -122° | 7.43 |
| 4 | C1-S2-C3-C4 69°; C11-C12-C13-C14 -130° | 7.75 |